**Enthalpies of isomers (calculated, gas phase, 298.15 K)**

C13H20N4O3S (±1.3 kJ/mol):

| isomer | enthalpy above the lowest of these (kJ/mol) |
| --- | --- |
| CS(=O)(=O)[C@]12CCCC[C@@]1(/N=N/c1c[nH]cn1)OCCC2 | 0 |
| CS(=O)(=O)[C@]12CCCC[C@]1(/N=N/c1c[nH]cn1)OCCC2 | 21 |

C7H9F3O3 (±2 kJ/mol):

| isomer | enthalpy above the lowest of these (kJ/mol) |
| --- | --- |
| C=C[C@H](OC)OC(=O)CC(F)(F)F | 144 |
| O=C(O)[C@H]1CC[C@H](OC(F)(F)F)C1 | 0 |
| O=C1OC[C@H](CCO)[C@H]1C(F)(F)F | 60 |
| C=C[C@H](O)OC/C=C/OC(F)(F)F | 238 |
| COC[C@H]1COC(=O)[C@@H]1C(F)(F)F | 100 |
| C=C[C@H](CO)OC(=O)CC(F)(F)F | 120 |

C13H8N4O2 (±3 kJ/mol):

| isomer | enthalpy above the lowest of these (kJ/mol) |
| --- | --- |
| O=C(Oc1cnc2ccccc2n1)c1ncccn1 | 0 |
| O=C(Oc1ccnnc1)c1cnnc2ccccc12 | 184 |